# Computed conformers (gas phase, atoms numbered as in the SMILES, hydrogens last, from a machine-learned potential, ±0.1 kcal/mol)

## N[C@@H](/C=N/O)CO[C@@H]1CCO[C@H](N)[C@H]1Cl

conformer  shape                                                                                                                                                                                ΔE (kcal/mol)
1          H16-N1-C2-C3 -63°; N1-C2-C3-N4 124°; C3-N4-O5-H20 179°; N1-C2-C6-O7 59°; C2-C6-O7-C8 -160°; O7 on C8 equatorial; N13 on C12 equatorial; Cl15 on C14 equatorial                       0.00
2          H16-N1-C2-C3 71°; N1-C2-C3-N4 -127°; C3-N4-O5-H20 -179°; N1-C2-C6-O7 62°; C2-C6-O7-C8 -162°; O7 on C8 equatorial; N13 on C12 equatorial; Cl15 on C14 equatorial                      0.51
3          H16-N1-C2-C3 179°; N1-C2-C3-N4 125°; C3-N4-O5-H20 180°; N1-C2-C6-O7 58°; C2-C6-O7-C8 -173°; O7 on C8 axial; N13 on C12 axial; Cl15 on C14 axial; hydrogen bond N13-H···O7 2.18 Å     0.74
4          H16-N1-C2-C3 61°; N1-C2-C3-N4 -117°; C3-N4-O5-H20 -180°; N1-C2-C6-O7 -179°; C2-C6-O7-C8 -177°; O7 on C8 axial; N13 on C12 axial; Cl15 on C14 axial; hydrogen bond N13-H···O7 2.20 Å  1.08
5          H16-N1-C2-C3 -64°; N1-C2-C3-N4 -113°; C3-N4-O5-H20 180°; N1-C2-C6-O7 -62°; C2-C6-O7-C8 180°; O7 on C8 equatorial; N13 on C12 equatorial; Cl15 on C14 equatorial                      1.33

## N[C@@H](/C=N\O)CO[C@@H]1CCO[C@H](N)[C@@H]1Cl

conformer  shape                                                                                                                                                                                     ΔE (kcal/mol)
1          H16-N1-C2-C3 56°; N1-C2-C3-N4 -154°; C3-N4-O5-H20 179°; N1-C2-C6-O7 -61°; C2-C6-O7-C8 172°; O7 on C8 equatorial; N13 on C12 equatorial; Cl15 on C14 axial                                 0.00
2          H16-N1-C2-C3 -173°; N1-C2-C3-N4 -161°; C3-N4-O5-H20 177°; N1-C2-C6-O7 60°; C2-C6-O7-C8 -177°; O7 on C8 equatorial; N13 on C12 equatorial; Cl15 on C14 axial                               0.52
3          H16-N1-C2-C3 -77°; N1-C2-C3-N4 -159°; C3-N4-O5-H20 179°; N1-C2-C6-O7 -58°; C2-C6-O7-C8 175°; O7 on C8 equatorial; N13 on C12 equatorial; Cl15 on C14 axial                                0.66
4          H16-N1-C2-C3 -66°; N1-C2-C3-N4 -160°; C3-N4-O5-H20 177°; N1-C2-C6-O7 57°; C2-C6-O7-C8 105°; O7 on C8 equatorial; N13 on C12 equatorial; Cl15 on C14 axial                                 1.61
5          H16-N1-C2-C3 69°; N1-C2-C3-N4 54°; C3-N4-O5-H20 -179°; N1-C2-C6-O7 177°; C2-C6-O7-C8 163°; O7 on C8 equatorial; N13 on C12 equatorial; Cl15 on C14 axial; hydrogen bond N1-H···O5 2.20 Å  1.66

## N[C@@H](/C=N/O)Cc1nnn[nH]1

conformer  shape                                                                                                                          ΔE (kcal/mol)
1          H12-N1-C2-C3 -49°; N1-C2-C3-N4 5°; C3-N4-O5-H16 179°; N1-C2-C6-C7 64°; C2-C6-C7-N8 139°; hydrogen bond N11-H···N1 2.22 Å       0.00
2          H12-N1-C2-C3 157°; N1-C2-C3-N4 -12°; C3-N4-O5-H16 -177°; N1-C2-C6-C7 -64°; C2-C6-C7-N8 -137°; hydrogen bond N11-H···N1 2.25 Å  0.33
3          H12-N1-C2-C3 173°; N1-C2-C3-N4 -116°; C3-N4-O5-H16 179°; N1-C2-C6-C7 -62°; C2-C6-C7-N8 -141°; hydrogen bond N11-H···N1 2.24 Å  1.26
4          H12-N1-C2-C3 -73°; N1-C2-C3-N4 130°; C3-N4-O5-H16 -176°; N1-C2-C6-C7 -51°; C2-C6-C7-N8 105°; hydrogen bond N11-H···N4 2.25 Å   1.37